# Electron affinities of radicals (calculated, gas phase, 298.15 K, machine-learned potential, ±0.02 eV)

radical: anion; electron affinity (eV)
CN([CH]C(=O)O)C(=O)CCl: CN([CH-]C(=O)O)C(=O)CCl; 2.259
CN(CC(=O)O)C(=O)[CH]Cl: CN(CC(=O)O)C(=O)[CH-]Cl; 2.740
CN(CC([O])=O)C(=O)CCl: CN(CC(=O)[O-])C(=O)CCl; 4.090